Calculated reaction energies (gas phase, 298.15 K, ±2 kJ/mol)

reaction                                              type                                reaction enthalpy (kJ/mol)  ΔG (kJ/mol)
CP(C)C1OC1N + O -> CP(C)C(O)C(N)O                     opening of the epoxide with water   -97                         -51
CP(C)C1OC1N + ClCl -> CP(C)C1OC1(N)Cl + Cl            chlorination of a saturated carbon  -125                        -124
CS(=O)(=O)C1OC1S + O -> CS(=O)(=O)C(O)C(O)S           opening of the epoxide with water   -113                        -66
CS(=O)(=O)C1OC1S + ClCl -> CS(=O)(=O)C1(Cl)OC1S + Cl  chlorination of a saturated carbon  -116                        -112